Calculated electron affinities of radicals (gas phase, 298.15 K, ±0.5 kcal/mol)

| radical | anion | electron affinity (kcal/mol) |
| --- | --- | --- |
| [O]N1CCC(C(F)(F)F)CC1 | [O-]N1CCC(C(F)(F)F)CC1 | 21.0 |